Heats of reaction, calculated (gas phase, 298.15 K, from a machine-learned potential, ±3 kJ/mol)

reaction	reaction enthalpy (kJ/mol)	ΔG (kJ/mol)
CC(=O)c1cc(C2CC2)ccn1 + methane, C ⇌ ethane, CC + O=Cc1cc(C2CC2)ccn1	41.2	38.3
CC(=O)c1cc(C2CC2)ccn1 + methanol, CO ⇌ COC(C)(O)c1cc(C2CC2)ccn1	-37.8	19.5